Bond strengths, calculated (gas phase, 298.15 K, from a machine-learned potential, ±2 kJ/mol)

COCP

bond  radicals formed                 bond dissociation enthalpy (kJ/mol)
C-O   methyl radical, [CH3] + [O]CP   320.7
C-O   methoxy radical, C[O] + [CH2]P  331.9
C-P   [CH2]OC + [PH2]                 274.2
C-H   [CH2]OCP + hydrogen atom, [H]   403.6
C-H   CO[CH]P + hydrogen atom, [H]    381.4
P-H   COC[PH] + hydrogen atom, [H]    343.7

N=C(Cc1ccncc1)OCC1CC1

bond  radicals formed                                bond dissociation enthalpy (kJ/mol)
C-C   N=[C]OCC1CC1 + [CH2]c1ccncc1                   346.9
C-C   [CH2]C(=N)OCC1CC1 + [c]1ccncc1                 406.2
C-O   N=[C]Cc1ccncc1 + [O]CC1CC1                     414.9
C-O   N=C([O])Cc1ccncc1 + [CH2]C1CC1                 329.7
C-C   [CH2]OC(=N)Cc1ccncc1 + [CH]1CC1                412.9
N-H   [N]=C(Cc1ccncc1)OCC1CC1 + hydrogen atom, [H]   412.7
C-H   N=C([CH]c1ccncc1)OCC1CC1 + hydrogen atom, [H]  368.8
C-H   N=C(Cc1[c]cncc1)OCC1CC1 + hydrogen atom, [H]   474.5
C-H   N=C(Cc1c[c]ncc1)OCC1CC1 + hydrogen atom, [H]   449.6
C-H   N=C(Cc1ccncc1)O[CH]C1CC1 + hydrogen atom, [H]  405.8
C-H   N=C(Cc1ccncc1)OC[C]1CC1 + hydrogen atom, [H]   450.2
C-H   N=C(Cc1ccncc1)OCC1[CH]C1 + hydrogen atom, [H]  456.6

NCOC(=O)NCC(=O)O

bond  radicals formed                             bond dissociation enthalpy (kJ/mol)
C-N   amino radical, [NH2] + [CH2]OC(=O)NCC(=O)O  371.2
C-O   [CH2]N + [O]C(=O)NCC(=O)O                   360.5
C-O   NC[O] + O=[C]NCC(=O)O                       406.8
C-N   NCO[C]=O + [NH]CC(=O)O                      411.8
C-N   [NH]C(=O)OCN + [CH2]C(=O)O                  370.7
C-C   [CH2]NC(=O)OCN + O=[C]O                     344.8
C-O   NCOC(=O)NC[C]=O + hydroxyl radical, [OH]    448.9
N-H   [NH]COC(=O)NCC(=O)O + hydrogen atom, [H]    424.5
C-H   N[CH]OC(=O)NCC(=O)O + hydrogen atom, [H]    402.0
N-H   NCOC(=O)[N]CC(=O)O + hydrogen atom, [H]     448.8
C-H   NCOC(=O)N[CH]C(=O)O + hydrogen atom, [H]    345.7
O-H   NCOC(=O)NCC([O])=O + hydrogen atom, [H]     455.2

NCc1cc(C(=O)N(CCO)C2Cc3ncncc3N2)c[nH]1

bond  radicals formed                                                     bond dissociation enthalpy (kJ/mol)
C-N   amino radical, [NH2] + [CH2]c1cc(C(=O)N(CCO)C2Cc3ncncc3N2)c[nH]1    306.6
C-C   [CH2]N + O=C(c1c[c][nH]c1)N(CCO)C1Cc2ncncc2N1                       441.5
C-C   NCc1c[c]c[nH]1 + O=[C]N(CCO)C1Cc2ncncc2N1                           447.4
C-N   NCc1cc([C]=O)c[nH]1 + OCC[N]C1Cc2ncncc2N1                           377.1
C-N   NCc1cc(C(=O)[N]C2Cc3ncncc3N2)c[nH]1 + [CH2]CO                       369.1
C-C   [CH2]N(C(=O)c1c[nH]c(CN)c1)C1Cc2ncncc2N1 + [CH2]O                   347.7
C-O   [CH2]CN(C(=O)c1c[nH]c(CN)c1)C1Cc2ncncc2N1 + hydroxyl radical, [OH]  409.0
C-N   NCc1cc(C(=O)[N]CCO)c[nH]1 + [CH]1Cc2ncncc2N1                        339.3
N-H   [NH]Cc1cc(C(=O)N(CCO)C2Cc3ncncc3N2)c[nH]1 + hydrogen atom, [H]      420.4
C-H   N[CH]c1cc(C(=O)N(CCO)C2Cc3ncncc3N2)c[nH]1 + hydrogen atom, [H]      349.5
C-H   NCc1[c]c(C(=O)N(CCO)C2Cc3ncncc3N2)c[nH]1 + hydrogen atom, [H]       491.5
C-H   NCc1cc(C(=O)N([CH]CO)C2Cc3ncncc3N2)c[nH]1 + hydrogen atom, [H]      401.3
C-H   NCc1cc(C(=O)N(C[CH]O)C2Cc3ncncc3N2)c[nH]1 + hydrogen atom, [H]      387.5
O-H   NCc1cc(C(=O)N(CC[O])C2Cc3ncncc3N2)c[nH]1 + hydrogen atom, [H]       455.1
C-H   NCc1cc(C(=O)N(CCO)[C]2Cc3ncncc3N2)c[nH]1 + hydrogen atom, [H]       382.6
C-H   NCc1cc(C(=O)N(CCO)C2[CH]c3ncncc3N2)c[nH]1 + hydrogen atom, [H]      362.2
C-H   NCc1cc(C(=O)N(CCO)C2Cc3n[c]ncc3N2)c[nH]1 + hydrogen atom, [H]       458.1
C-H   NCc1cc(C(=O)N(CCO)C2Cc3ncn[c]c3N2)c[nH]1 + hydrogen atom, [H]       446.6
N-H   NCc1cc(C(=O)N(CCO)C2Cc3ncncc3[N]2)c[nH]1 + hydrogen atom, [H]       368.0
C-H   NCc1cc(C(=O)N(CCO)C2Cc3ncncc3N2)[c][nH]1 + hydrogen atom, [H]       506.3
N-H   NCC1=CC(C(=O)N(CCO)C2Cc3ncncc3N2)=C[N]1 + hydrogen atom, [H]        398.6